## Acidities of Nc1ccc(NC(=S)NC2CCC2)cc1, calculated (gas phase, 298.15 K, ±0.6 kcal/mol)

| ion formed | atom | deprotonation enthalpy (kcal/mol) |
| --- | --- | --- |
| Nc1ccc(NC(=S)[N-]C2CCC2)cc1 | N | 341.4 |
| Nc1ccc([N-]C(=S)NC2CCC2)cc1 | N | 342.2 |
| [NH-]c1ccc(NC(=S)NC2CCC2)cc1 | N | 352.8 |